**Vibrations of C=C(/C=C/[Si](C)(C)C)c1ccc(C#N)cc1, C14H17NSi, computed (gas phase, harmonic)**

Vibrational wavenumbers, cm⁻¹: 20, 33, 46, 74, 92, 121, 136, 154, 161, 172, 178, 186, 191, 206, 217, 238, 294, 298, 324, 402, 410, 469, 523, 542, 578, 591, 631, 644, 658, 677, 701, 702, 707, 746, 759, 766, 796, 809, 851, 859, 864, 867, 867, 892, 923, 972, 980, 994, 1022, 1040, 1124, 1135, 1199, 1221, 1231, 1288, 1288, 1295, 1300, 1332, 1337, 1362, 1432, 1444, 1458, 1460, 1462, 1470, 1471, 1478, 1546, 1599, 1620, 1654, 1666, 2280, 3026, 3027, 3028, 3108, 3109, 3110, 3111, 3112, 3114, 3114, 3131, 3148, 3192, 3194, 3209, 3211, 3242
Zero-point energy: 166.9 kcal/mol
Entropy at 298.15 K (vibrations below 60 cm^-1 counted as 60): 575.8 J/(mol K)
Rotational constants (GHz): 0.834, 0.207, 0.182